Enthalpies of homolysis (calculated, isolated molecules, 298.15 K, ±0.02 eV):

FC(F)(F)C1CCC(S)C1

bond  radicals formed                               enthalpy of homolysis (eV)
C-F   fluorine atom ([F]) + F[C](F)C1CCC(S)C1       5.550
C-C   F[C](F)F + SC1C[CH]CC1                        4.281
C-H   FC(F)(F)[C]1CCC(S)C1 + hydrogen atom ([H])    4.262
C-H   FC(F)(F)C1[CH]CC(S)C1 + hydrogen atom ([H])   4.242
C-H   FC(F)(F)C1[CH]C(S)CC1 + hydrogen atom ([H])   4.194
C-H   FC(F)(F)C1C[CH]C(S)C1 + hydrogen atom ([H])   4.181
C-H   FC(F)(F)C1CC[C](S)C1 + hydrogen atom ([H])    3.981
S-H   FC(F)(F)C1CCC([S])C1 + hydrogen atom ([H])    3.797
C-S   FC(F)(F)C1C[CH]CC1 + sulfanyl radical ([SH])  3.130

CC(=O)Nc1c[nH]c(C(C)C)n1

bond  radicals formed                                     enthalpy of homolysis (eV)
C-H   CC(=O)Nc1[c][nH]c(C(C)C)n1 + hydrogen atom ([H])    5.177
C-N   CC([NH])=O + CC(C)c1n[c]c[nH]1                      5.129
C-C   CC(=O)Nc1c[nH][c]n1 + isopropyl radical (C[CH]C)    4.704
C-H   [CH2]C(C)c1nc(NC(C)=O)c[nH]1 + hydrogen atom ([H])  4.403
C-H   [CH2]C(=O)Nc1c[nH]c(C(C)C)n1 + hydrogen atom ([H])  4.232
N-H   CC(=O)[N]c1c[nH]c(C(C)C)n1 + hydrogen atom ([H])    4.133
C-C   methyl radical ([CH3]) + CC(C)c1nc(N[C]=O)c[nH]1    3.864
N-H   CC(=O)NC1=C[N]C(C(C)C)=N1 + hydrogen atom ([H])     3.770
C-H   C[C](C)c1nc(NC(C)=O)c[nH]1 + hydrogen atom ([H])    3.665
C-N   acetyl radical (C[C]=O) + CC(C)c1nc([NH])c[nH]1     3.570
C-C   C[CH]c1nc(NC(C)=O)c[nH]1 + methyl radical ([CH3])   3.272

C=C(C)C(C)F

bond  radicals formed                        enthalpy of homolysis (eV)
C-H   [CH]=C(C)C(C)F + hydrogen atom ([H])   4.866
C-H   [CH2]C(F)C(=C)C + hydrogen atom ([H])  4.463
C-F   C=C(C)[CH]C + fluorine atom ([F])      4.392
C-C   C=[C]C(C)F + methyl radical ([CH3])    4.378
C-C   C=[C]C + C[CH]F                        4.280
C-H   [CH2]C(=C)C(C)F + hydrogen atom ([H])  3.848
C-H   C=C(C)[C](C)F + hydrogen atom ([H])    3.689
C-C   C=C(C)[CH]F + methyl radical ([CH3])   3.398